# Computed geometry and vibrations (gas phase, Å, at the energy minimum)

## C#CCOC(=O)NCCl, C5H6ClNO2

15
C#CCOC(=O)NCCl
H -2.904 0.688 1.964
C -0.332 -0.269 0.165
N -1.038 0.179 1.249
O -0.811 -0.600 -0.888
H 2.766 -0.916 -0.213
O 0.987 -0.259 0.453
H -0.527 0.255 2.112
Cl -2.878 -1.658 1.957
H 1.388 -1.380 -1.238
H -2.844 0.019 0.303
C 2.274 1.555 -2.195
C -2.435 -0.031 1.304
C 2.070 0.590 -1.505
H 2.448 2.403 -2.809
C 1.835 -0.576 -0.659

Frequencies (harmonic, cm-1): 37, 43, 82, 91, 222, 235, 299, 345, 374, 469, 554, 617, 644, 687, 690, 706, 788, 878, 950, 1026, 1041, 1078, 1200, 1248, 1285, 1316, 1345, 1406, 1482, 1486, 1550, 1818, 2185, 3092, 3129, 3149, 3205, 3463, 3637
Zero-point energy: 68.4 kcal/mol
Entropy at 298.15 K (vibrations below 60 cm^-1 counted as 60): 412.3 J/(mol K)
Rotational constants (GHz): 4.571, 0.555, 0.545

## C#CCOC(=O)NCF, C5H6FNO2

15
C#CCOC(=O)NCF
H 2.170 0.234 -0.732
H 2.201 -3.202 -3.194
H 1.901 -1.058 0.436
H -2.019 0.227 -0.211
C 2.020 -2.479 -2.438
C 1.597 -0.670 -0.535
H -1.389 2.267 1.817
O 0.198 -0.354 -0.506
N -1.464 0.820 0.380
C 1.812 -1.660 -1.581
C -2.091 1.544 1.417
H -2.994 2.019 1.044
O 0.659 1.054 1.203
F -2.476 0.710 2.458
C -0.124 0.547 0.442

Frequencies (harmonic, cm-1): 36, 74, 90, 121, 152, 235, 311, 329, 387, 506, 534, 602, 646, 689, 724, 793, 946, 993, 1018, 1022, 1056, 1155, 1219, 1270, 1271, 1324, 1404, 1440, 1504, 1510, 1560, 1814, 2192, 3076, 3105, 3121, 3177, 3464, 3649
Zero-point energy: 69.4 kcal/mol
Entropy at 298.15 K (vibrations below 60 cm^-1 counted as 60): 405.3 J/(mol K)
Rotational constants (GHz): 5.285, 0.656, 0.621

## C#CCOC(=O)NCO, C5H7NO3

16
C#CCOC(=O)NCO
C 0.267 -0.269 0.534
H -0.362 1.168 1.801
C 1.992 0.228 -0.965
N -0.433 0.185 1.605
H -2.042 -0.077 2.857
C 1.291 0.652 -2.175
C -1.649 -0.515 1.946
O 1.265 0.583 0.217
H -1.390 -1.557 2.120
H 2.942 0.746 -0.876
H -2.356 -0.916 0.212
O 0.041 -1.308 -0.044
H 2.157 -0.846 -0.982
C 0.720 1.011 -3.171
O -2.653 -0.405 0.971
H 0.212 1.322 -4.050

Frequencies (harmonic, cm-1): 44, 57, 94, 115, 220, 236, 298, 350, 400, 474, 499, 562, 632, 644, 689, 707, 802, 894, 948, 1028, 1041, 1074, 1092, 1162, 1256, 1307, 1319, 1404, 1414, 1445, 1483, 1507, 1539, 1788, 2184, 3082, 3093, 3148, 3155, 3463, 3646, 3806
Zero-point energy: 77.3 kcal/mol
Entropy at 298.15 K (vibrations below 60 cm^-1 counted as 60): 406.2 J/(mol K)
Rotational constants (GHz): 3.241, 0.921, 0.814

## C#CCOC(=O)NCS, C5H7NO2S

16
C#CCOC(=O)NCS
H 0.628 0.463 2.551
H -1.718 -1.791 2.546
C 2.690 1.050 -1.781
H -0.094 0.262 -3.162
C 0.088 0.611 -2.150
O -0.685 1.107 0.337
H -0.479 1.520 -1.966
H -0.782 -2.007 0.368
C -1.220 -0.923 2.125
S 0.340 -0.745 3.047
H -1.829 -0.043 2.299
C 1.513 0.854 -1.942
C -0.706 -0.038 -0.047
O -0.396 -0.437 -1.302
H 3.726 1.225 -1.631
N -1.076 -1.108 0.707

Frequencies (harmonic, cm-1): 37, 47, 85, 96, 216, 226, 289, 306, 350, 370, 480, 516, 611, 644, 676, 688, 709, 785, 803, 916, 952, 1038, 1046, 1082, 1172, 1253, 1306, 1316, 1340, 1405, 1468, 1482, 1543, 1796, 2185, 2705, 3093, 3106, 3148, 3171, 3464, 3637
Zero-point energy: 73.7 kcal/mol
Entropy at 298.15 K (vibrations below 60 cm^-1 counted as 60): 419.7 J/(mol K)
Rotational constants (GHz): 2.450, 0.745, 0.635

## C=CCNC(=O)OCC=O, C6H9NO3

19
C=CCNC(=O)OCC=O
H 3.085 0.679 2.839
O -0.857 0.112 -1.807
H -2.302 0.919 -2.954
O -1.514 2.312 -0.333
H 1.304 -0.357 -1.139
H 0.412 -1.959 1.176
O -1.498 -0.826 0.154
C -2.164 0.630 -1.913
H 3.611 -0.840 1.928
C 1.204 -1.357 0.733
C 2.831 -0.128 2.168
H 2.053 -2.007 0.525
C -2.367 1.841 -1.036
H -3.379 2.281 -1.093
H 0.834 0.468 1.903
H -2.914 -0.119 -1.651
C -0.629 -0.542 -0.635
N 0.682 -0.855 -0.527
C 1.606 -0.253 1.662

Frequencies (harmonic, cm-1): 27, 48, 78, 90, 120, 151, 239, 284, 337, 358, 402, 509, 525, 660, 681, 747, 768, 812, 876, 893, 942, 945, 1013, 1033, 1089, 1113, 1177, 1197, 1263, 1301, 1307, 1317, 1378, 1397, 1406, 1454, 1463, 1483, 1556, 1695, 1796, 1806, 2934, 3061, 3068, 3116, 3123, 3142, 3165, 3238, 3640
Zero-point energy: 94.7 kcal/mol
Entropy at 298.15 K (vibrations below 60 cm^-1 counted as 60): 432.8 J/(mol K)
Rotational constants (GHz): 2.579, 0.727, 0.640

## C=CCNC(=O)OCCO, C6H11NO3

21
C=CCNC(=O)OCCO
C -0.169 -0.327 -0.727
O -0.958 -1.249 -0.152
C 0.002 2.944 -0.293
H 0.413 3.908 -0.571
C -0.236 2.000 -1.437
H -1.226 -3.173 0.298
H -1.837 0.793 -0.737
C -0.244 2.677 0.987
H 0.150 -2.884 -0.793
H 0.570 -3.562 1.712
C -0.365 -2.539 0.102
O 1.022 -0.466 -0.933
H -0.646 1.723 1.300
H -0.835 2.495 -2.202
C 0.576 -2.556 1.292
N -0.888 0.767 -1.063
H -0.040 3.405 1.757
H 1.901 -1.550 0.323
O 1.915 -2.261 0.977
H 0.179 -1.876 2.055
H 0.714 1.732 -1.896

Frequencies (harmonic, cm-1): 26, 44, 68, 94, 125, 180, 234, 303, 334, 346, 439, 508, 525, 556, 575, 637, 707, 794, 834, 902, 932, 944, 953, 1018, 1033, 1065, 1096, 1114, 1138, 1200, 1260, 1268, 1312, 1315, 1320, 1391, 1406, 1413, 1452, 1477, 1481, 1486, 1507, 1571, 1698, 1771, 2999, 3056, 3072, 3085, 3107, 3142, 3151, 3164, 3245, 3649, 3716
Zero-point energy: 110.4 kcal/mol
Entropy at 298.15 K (vibrations below 60 cm^-1 counted as 60): 434.9 J/(mol K)
Rotational constants (GHz): 2.446, 0.716, 0.669